Bonds broken and formed, calculated (gas phase, 298.15 K, bond dissociation enthalpies in kcal/mol, ±0.5 kcal/mol):

Cc1nc(N(C)C)cs1 + F (hydrogen fluoride) → CN(C)c1csc(F)n1 + C (methane): ΔH 12.5 kcal/mol
  broken: C-C in Cc1nc(N(C)C)cs1 104.2, F-H in F (hydrogen fluoride) 136.3
  formed: C-F in CN(C)c1csc(F)n1 123.3, C-H in C (methane) 104.7

Cc1nc(O)cs1 + Br (hydrogen bromide) → CBr (bromomethane) + Oc1cscn1: ΔH 9.7 kcal/mol
  broken: C-C in Cc1nc(O)cs1 105.5, Br-H in Br (hydrogen bromide) 87.2
  formed: C-Br in CBr (bromomethane) 70.2, C-H in Oc1cscn1 112.8

Cc1nc([N+](=O)[O-])cs1 + [H][H] (hydrogen) → C (methane) + O=[N+]([O-])c1cscn1: ΔH -6.9 kcal/mol
  broken: C-C in Cc1nc([N+](=O)[O-])cs1 106.6, H-H in [H][H] (hydrogen) 104.1
  formed: C-H in C (methane) 104.7, C-H in O=[N+]([O-])c1cscn1 112.9

Cc1nccs1 + OO (hydrogen peroxide) → CO (methanol) + Oc1nccs1: ΔH -50.3 kcal/mol
  broken: C-C in Cc1nccs1 104.5, O-O in OO (hydrogen peroxide) 50.1
  formed: C-O in CO (methanol) 91.8, C-O in Oc1nccs1 113.1